## Dissociation curves (computed, gas phase, molecules kept rigid in the shapes that they have in contact, zero with the same shapes far apart, machine-learned potential, ±0.4 kJ/mol)

### C[C@@H](Br)CCl and c1cc[nH]c1, Cl···N

| distance (Å) | energy (kJ/mol) |
| --- | --- |
| 3.07 | -12.4 |
| 3.27 | -22.3 |
| 3.47 | -24.6 |
| 3.67 | -23.3 |
| 3.87 | -20.5 |
| 4.17 | -15.9 |
| 4.47 | -11.9 |
| 4.97 | -7.1 |
| 5.47 | -4.2 |
| 6.47 | -1.6 |
| 7.47 | -0.7 |
| 9.47 | -0.1 |

### C#C/C(C)=N/C and c1cc[nH]c1, N···H

| distance (Å) | energy (kJ/mol) |
| --- | --- |
| 1.61 | -17.0 |
| 1.81 | -31.8 |
| 2.01 | -35.1 |
| 2.21 | -33.3 |
| 2.41 | -29.7 |
| 2.71 | -23.7 |
| 3.01 | -18.5 |
| 3.51 | -12.3 |
| 4.01 | -8.3 |
| 5.01 | -4.2 |
| 6.01 | -2.3 |
| 8.01 | -0.9 |

### CS(C)=O and C1CCCC1, O···C

| distance (Å) | energy (kJ/mol) |
| --- | --- |
| 3.07 | -6.5 |
| 3.27 | -12.5 |
| 3.47 | -13.9 |
| 3.67 | -13.1 |
| 3.87 | -11.5 |
| 4.17 | -8.9 |
| 4.47 | -6.7 |
| 4.97 | -4.0 |
| 5.47 | -2.4 |
| 6.47 | -1.0 |
| 7.47 | -0.5 |
| 9.47 | -0.1 |